Geometry (computed, isolated molecules, Å, at the energy minimum)

CC(=O)NC/C(=N\O)[N+](=O)[O-], C4H7N3O4:

Rotational constants (GHz): 1.762, 0.793, 0.610

18
CC(=O)NC/C(=N\O)[N+](=O)[O-] C4H7N3O4
N -1.6955 0.8085 1.6053
N -1.9518 -1.4546 1.2032
O -3.0674 -1.4351 1.6707
C 0.9275 0.6385 -0.9602
H 0.6355 -1.4901 1.5172
N 0.7659 -0.5311 -0.3059
H -0.1953 1.8650 1.0143
O -1.4444 -2.3999 0.5967
H 2.1669 1.1208 -2.6034
H 1.3743 -0.4595 -2.7741
H 0.9453 0.2482 1.6015
O 0.8229 1.7146 -0.3754
C 1.2524 0.5617 -2.4231
C 0.3796 -0.5269 1.0882
O -0.9661 1.9528 1.6270
H 0.4517 1.0446 -2.9786
H 0.6773 -1.3890 -0.8207
C -1.0786 -0.2686 1.3172

CC(=O)NC/C(=N/O)c1ccco1, C8H10N2O3:

Rotational constants (GHz): 1.596, 0.413, 0.330

23
CC(=O)NC/C(=N/O)c1ccco1 C8H10N2O3
C 4.1799 -0.9497 -0.1260
C -2.9113 2.2801 0.4305
H -2.9392 3.3305 0.6529
H -3.6146 -0.8388 -0.2457
H 3.8270 -1.9493 -0.3691
O 3.2652 1.2185 0.3145
C -1.8535 0.4021 0.0513
C 0.6654 0.4082 0.0989
H 4.7663 -0.9872 0.7891
H 0.7049 1.2317 -0.6164
C -3.1887 0.1217 -0.0336
N 1.8060 -0.4538 -0.0627
H 0.6737 0.8722 1.0865
C -3.8723 1.3476 0.2143
O -1.6793 1.7305 0.3368
C -0.6216 -0.3501 -0.0847
H 1.6393 -1.4219 -0.2707
H -4.9345 1.5114 0.2292
O -1.7632 -2.2224 -0.4998
H 4.8281 -0.5914 -0.9219
C 3.0593 0.0425 0.0629
N -0.5220 -1.6027 -0.3464
H -1.5148 -3.1296 -0.6899

CC(=O)NC/C(=N\O)c1ccco1, C8H10N2O3:

Rotational constants (GHz): 1.122, 0.579, 0.417

23
CC(=O)NC/C(=N\O)c1ccco1 C8H10N2O3
C 1.1755 0.1455 0.5544
H -2.3972 3.0468 -0.6576
H 2.6900 2.6948 0.6494
H 3.0274 -3.3871 -1.4172
O 2.4144 -1.6393 -0.5086
C -0.0350 0.5496 1.3597
C 1.2390 -1.1979 0.0160
H -3.7854 1.9366 -0.6931
H 0.4438 -4.1937 -1.0414
H -2.5223 1.7994 -1.9100
N -0.8950 1.4560 0.6317
C 2.1834 -2.8915 -0.9747
C -2.0042 1.0062 -0.0141
H -0.7618 -2.0430 0.1714
N 2.1462 0.9493 0.3037
O -2.3991 -0.1440 0.0837
O 1.8923 2.2124 0.8761
C 0.8943 -3.2575 -0.7657
H -0.5374 2.3713 0.4256
C 0.2706 -2.1504 -0.1149
H 0.3050 1.0309 2.2740
H -0.6277 -0.3223 1.6150
C -2.7167 2.0277 -0.8634

CC(=O)NC/C(C=O)=N\O, C5H8N2O3:

Rotational constants (GHz): 1.876, 1.001, 0.721

18
CC(=O)NC/C(C=O)=N\O C5H8N2O3
C 0.0631 1.2039 -0.3312
C -1.3466 -2.2368 -1.0470
H -1.2306 -3.0204 -0.3027
C -1.1329 -0.9092 -0.3795
H 0.5133 1.8300 -1.0967
H -0.6599 -2.4099 -1.8714
N -0.2158 -0.0885 -0.9277
C 2.4639 1.1831 0.5282
H 0.3792 -0.4192 -1.6654
O 2.8893 1.1537 -0.6081
H -2.3690 -2.2761 -1.4160
O -1.7777 -0.5740 0.6124
H -1.0645 0.5423 1.7342
N 0.7569 1.0698 2.0862
H 3.1241 1.2225 1.4055
C 1.0214 1.1413 0.8259
H -0.8788 1.6475 -0.0145
O -0.5355 0.9401 2.4677

CC(=O)NC/C(CN)=N/O, C5H11N3O2:

Rotational constants (GHz): 2.359, 0.757, 0.649

21
CC(=O)NC/C(CN)=N/O C5H11N3O2
H 0.7652 -2.4786 0.9308
H -0.6271 1.0615 1.2795
O 1.2334 1.8525 0.0053
H -2.1930 0.5530 0.6216
C -1.1154 0.4429 0.5288
H 1.7658 1.6482 -2.6141
C 0.6972 -1.4116 0.7468
H -2.2452 -3.5407 1.2070
H 0.8771 3.1390 -2.3402
N -0.6853 0.9395 -0.7644
H 1.1131 -1.2271 -0.2456
C -0.7568 -1.0050 0.7327
H 1.5681 0.2874 1.4794
C 0.7971 2.0545 -2.3333
C 0.4830 1.6111 -0.9276
H 0.0489 1.7445 -3.0592
N 1.5201 -0.6971 1.7129
H 1.1438 -0.7909 2.6461
N -1.7655 -1.7758 0.8921
H -1.2304 0.7111 -1.5751
O -1.3940 -3.1184 1.0763